Relaxed molecules: calculated positions (Å); atoms in the order of the SMILES, hydrogens last

Positions:
C1 3.169 2.068 -0.670
S2 1.406 2.088 -0.735
O3 0.940 3.062 0.212
O4 1.011 2.174 -2.110
C5 0.950 0.507 -0.136
C6 0.905 0.261 1.347
C7 -0.370 0.425 0.585
C8 -1.260 -0.730 0.289
C9 -1.882 -0.844 -0.952
C10 -2.716 -1.928 -1.191
N11 -2.965 -2.887 -0.294
C12 -2.368 -2.768 0.893
C13 -1.517 -1.721 1.230
H14 3.539 1.283 -1.325
H15 3.494 3.042 -1.027
H16 3.486 1.912 0.357
H17 1.216 -0.301 -0.804
H18 1.199 1.077 1.990
H19 1.187 -0.731 1.670
H20 -0.864 1.379 0.720
H21 -1.710 -0.104 -1.722
H22 -3.205 -2.036 -2.150
H23 -2.581 -3.548 1.613
H24 -1.066 -1.682 2.212

Bonds of each atom but hydrogen, with their lengths:
C1: S2 1.764, H14 1.087, H15 1.087, H16 1.086
S2: C1 1.764, O3 1.436, O4 1.433, C5 1.751
O3: S2 1.436
O4: S2 1.433
C5: S2 1.751, C6 1.504, C7 1.506, H17 1.082
C6: C5 1.504, C7 1.494, H18 1.080, H19 1.081
C7: C5 1.506, C6 1.494, C8 1.488, H20 1.083
C8: C7 1.488, C9 1.393, C13 1.391
C9: C8 1.393, C10 1.388, H21 1.082
C10: C9 1.388, N11 1.337, H22 1.082
N11: C10 1.337, C12 1.334
C12: N11 1.334, C13 1.391, H23 1.083
C13: C8 1.391, C12 1.391, H24 1.081

Double bonds: S2=O3, S2=O4
Aromatic bonds: C8:C9, C8:C13, C9:C10, C10:N11, N11:C12, C12:C13

SMILES: CS(=O)(=O)[C@H]1C[C@@H]1c1ccncc1


Positions:
C1 2.168 2.659 0.020
O2 1.071 1.834 0.370
C3 0.671 0.985 -0.603
C4 1.148 0.808 -1.841
C5 0.317 -0.210 -2.576
C6 -0.488 -0.889 -1.451
C7 -0.522 0.123 -0.294
C8 -0.464 -0.495 1.091
C9 -1.705 -1.273 1.462
C10 -1.670 -1.982 2.794
O11 -2.679 -1.319 0.742
H12 2.386 3.269 0.890
H13 1.915 3.296 -0.828
H14 3.038 2.051 -0.235
H15 1.963 1.355 -2.290
H16 -0.345 0.279 -3.295
H17 0.919 -0.926 -3.136
H18 0.050 -1.779 -1.116
H19 -1.483 -1.197 -1.755
H20 -1.428 0.735 -0.354
H21 0.402 -1.158 1.178
H22 -0.320 0.279 1.850
H23 -0.834 -2.680 2.823
H24 -2.602 -2.512 2.958
H25 -1.510 -1.256 3.592

Bonds of each atom but hydrogen, with their lengths:
C1: O2 1.417, H12 1.085, H13 1.090, H14 1.092
O2: C1 1.417, C3 1.352
C3: O2 1.352, C4 1.338, C7 1.504
C4: C3 1.338, C5 1.506, H15 1.079
C5: C4 1.506, C6 1.541, H16 1.093, H17 1.090
C6: C5 1.541, C7 1.538, H18 1.093, H19 1.085
C7: C3 1.504, C6 1.538, C8 1.518, H20 1.095
C8: C7 1.518, C9 1.511, H21 1.094, H22 1.094
C9: C8 1.511, C10 1.509, O11 1.212
C10: C9 1.509, H23 1.089, H24 1.085, H25 1.091
O11: C9 1.212

Double bonds: C3=C4, C9=O11

SMILES: COC1=CCC[C@H]1CC(C)=O


Positions:
F1 -0.123 3.369 0.130
C2 -1.137 2.830 -0.652
S3 -2.532 2.339 0.364
C4 -0.542 1.731 -1.522
C5 -0.076 0.525 -0.755
C6 1.082 0.582 0.025
C7 1.496 -0.523 0.756
C8 0.754 -1.699 0.711
C9 1.229 -2.905 1.464
F10 1.869 -2.569 2.589
F11 2.084 -3.638 0.736
F12 0.219 -3.712 1.804
C13 -0.396 -1.773 -0.064
C14 -0.806 -0.661 -0.791
H15 -1.514 3.637 -1.279
H16 -1.969 1.226 0.851
H17 0.294 2.177 -2.063
H18 -1.297 1.440 -2.252
H19 1.652 1.499 0.065
H20 2.387 -0.470 1.363
H21 -0.969 -2.688 -0.095
H22 -1.706 -0.715 -1.389

Bonds of each atom but hydrogen, with their lengths:
F1: C2 1.389
C2: F1 1.389, S3 1.794, C4 1.523, H15 1.089
S3: C2 1.794, H16 1.339
C4: C2 1.523, C5 1.503, H17 1.091, H18 1.090
C5: C4 1.503, C6 1.397, C14 1.393
C6: C5 1.397, C7 1.388, H19 1.080
C7: C6 1.388, C8 1.391, H20 1.079
C8: C7 1.391, C9 1.499, C13 1.389
C9: C8 1.499, F10 1.337, F11 1.341, F12 1.337
F10: C9 1.337
F11: C9 1.341
F12: C9 1.337
C13: C8 1.389, C14 1.390, H21 1.080
C14: C5 1.393, C13 1.390, H22 1.082

Aromatic bonds: C5:C6, C5:C14, C6:C7, C7:C8, C8:C13, C13:C14

SMILES: F[C@H](S)Cc1ccc(C(F)(F)F)cc1


Positions:
N1 -2.460 0.161 2.301
C2 -1.481 0.677 1.963
C3 -0.234 1.272 1.484
C4 0.628 0.279 0.695
C5 -0.044 -0.293 -0.552
O6 -1.000 -1.287 -0.265
O7 -0.651 0.818 -1.205
Si8 1.206 -1.143 -1.717
H9 -0.488 2.124 0.858
H10 0.320 1.635 2.348
H11 0.927 -0.554 1.330
H12 1.531 0.813 0.396
H13 -1.644 -0.953 0.371
H14 -1.152 0.473 -1.950
H15 0.473 -1.541 -2.933
H16 1.810 -2.318 -1.064
H17 2.257 -0.167 -2.061

Bonds of each atom but hydrogen, with their lengths:
N1: C2 1.157
C2: N1 1.157, C3 1.462
C3: C2 1.462, C4 1.533, H9 1.087, H10 1.089
C4: C3 1.533, C5 1.528, H11 1.089, H12 1.091
C5: C4 1.528, O6 1.409, O7 1.424, Si8 1.908
O6: C5 1.409, H13 0.965
O7: C5 1.424, H14 0.962
Si8: C5 1.908, H15 1.475, H16 1.474, H17 1.475

Triple bond: N1#C2

SMILES: N#CCCC(O)(O)[SiH3]


Positions:
C1 -0.403 2.389 -0.355
S2 0.478 1.298 0.774
C3 -0.002 -0.289 0.077
C4 0.464 -1.398 1.010
C5 0.063 -2.711 0.505
N6 -0.273 -3.735 0.090
N7 0.766 -0.391 -1.200
O8 0.104 -0.099 -2.166
H9 -0.192 3.401 -0.017
H10 -0.046 2.268 -1.374
H11 -1.473 2.206 -0.307
H12 -1.072 -0.322 -0.133
H13 1.549 -1.365 1.098
H14 0.034 -1.251 2.000

Bonds of each atom but hydrogen, with their lengths:
C1: S2 1.800, H9 1.088, H10 1.086, H11 1.087
S2: C1 1.800, C3 1.799
C3: S2 1.799, C4 1.522, N7 1.494, H12 1.091
C4: C3 1.522, C5 1.463, H13 1.089, H14 1.089
C5: C4 1.463, N6 1.155
N6: C5 1.155
N7: C3 1.494, O8 1.207
O8: N7 1.207

Double bond: N7=O8
Triple bond: C5#N6

SMILES: CS[C@H](CC#N)N=O


Positions:
C1 -0.401 1.469 1.379
C2 0.343 0.495 0.858
C3 1.826 0.609 0.665
C4 -0.247 -0.811 0.452
C5 -1.630 -0.944 -0.096
C6 -0.465 -1.166 -1.007
N7 -0.156 -0.147 -2.012
O8 0.658 -0.468 -2.869
O9 -0.692 0.946 -1.925
H10 -1.468 1.357 1.505
H11 0.044 2.405 1.685
H12 2.348 -0.174 1.216
H13 2.194 1.575 1.004
H14 2.089 0.489 -0.388
H15 0.134 -1.658 1.009
H16 -2.220 -1.810 0.160
H17 -2.170 -0.025 -0.267
H18 -0.188 -2.142 -1.366

Bonds of each atom but hydrogen, with their lengths:
C1: C2 1.332, H10 1.080, H11 1.081
C2: C1 1.332, C3 1.500, C4 1.489
C3: C2 1.500, H12 1.090, H13 1.088, H14 1.092
C4: C2 1.489, C5 1.494, C6 1.517, H15 1.083
C5: C4 1.494, C6 1.495, H16 1.079, H17 1.080
C6: C4 1.517, C5 1.495, N7 1.464, H18 1.076
N7: C6 1.464, O8 1.225, O9 1.220
O8: N7 1.225
O9: N7 1.220

Double bonds: C1=C2, N7=O8

SMILES: C=C(C)[C@H]1C[C@H]1[N+](=O)[O-]